## Conformers (computed, gas phase, atoms numbered as in the SMILES, hydrogens last, ±0.1 kcal/mol)

### CC(=O)Nc1ccc(Cc2ccccc2)[nH]1

{"conformer": "1", "shape": "C1-C2-N4-C5 -179°; C2-N4-C5-C6 179°; C7-C8-C9-C10 -126°; C8-C9-C10-C11 60°; hydrogen bond N16-H···O3 2.03 Å", "delta_e_kcal_per_mol": 0.00}
{"conformer": "2", "shape": "C1-C2-N4-C5 -180°; C2-N4-C5-C6 180°; C7-C8-C9-C10 -121°; C8-C9-C10-C11 -115°; hydrogen bond N16-H···O3 2.02 Å", "delta_e_kcal_per_mol": 0.02}
{"conformer": "3", "shape": "C1-C2-N4-C5 -177°; C2-N4-C5-C6 178°; C7-C8-C9-C10 119°; C8-C9-C10-C11 105°; hydrogen bond N16-H···O3 2.03 Å", "delta_e_kcal_per_mol": 0.13}
{"conformer": "4", "shape": "C1-C2-N4-C5 -179°; C2-N4-C5-C6 178°; C7-C8-C9-C10 -5°; C8-C9-C10-C11 91°; hydrogen bond N16-H···O3 2.02 Å", "delta_e_kcal_per_mol": 0.45}

### CC(=O)Oc1ccc(-c2ccc(C)cc2)[nH]1

{"conformer": "1", "shape": "C1-C2-O4-C5 178°; C2-O4-C5-C6 -175°; C7-C8-C9-C10 -157°; hydrogen bond N16-H···O3 2.03 Å", "delta_e_kcal_per_mol": 0.00}
{"conformer": "2", "shape": "C1-C2-O4-C5 -179°; C2-O4-C5-C6 3°; C7-C8-C9-C10 25°", "delta_e_kcal_per_mol": 1.82}
{"conformer": "3", "shape": "C1-C2-O4-C5 179°; C2-O4-C5-C6 -4°; C7-C8-C9-C10 -25°", "delta_e_kcal_per_mol": 1.83}
{"conformer": "4", "shape": "C1-C2-O4-C5 -2°; C2-O4-C5-C6 87°; C7-C8-C9-C10 -156°", "delta_e_kcal_per_mol": 4.79}

### CC(=O)Oc1ccc(C(C)=O)[nH]1

{"conformer": "1", "shape": "C1-C2-O4-C5 -180°; C2-O4-C5-C6 180°; C7-C8-C9-C10 0°; hydrogen bond N12-H···O3 2.08 Å", "delta_e_kcal_per_mol": 0.00}
{"conformer": "2", "shape": "C1-C2-O4-C5 -180°; C2-O4-C5-C6 0°; C7-C8-C9-C10 0°", "delta_e_kcal_per_mol": 0.75}
{"conformer": "3", "shape": "C1-C2-O4-C5 -180°; C2-O4-C5-C6 179°; C7-C8-C9-C10 -179°; hydrogen bond N12-H···O3 2.02 Å", "delta_e_kcal_per_mol": 3.12}
{"conformer": "4", "shape": "C1-C2-O4-C5 0°; C2-O4-C5-C6 -87°; C7-C8-C9-C10 2°", "delta_e_kcal_per_mol": 4.75}
{"conformer": "5", "shape": "C1-C2-O4-C5 -180°; C2-O4-C5-C6 0°; C7-C8-C9-C10 -180°", "delta_e_kcal_per_mol": 5.45}

### CC(=O)Oc1ccc(C)[nH]1

{"conformer": "1", "shape": "C1-C2-O4-C5 180°; C2-O4-C5-C6 -179°; hydrogen bond N10-H···O3 2.04 Å", "delta_e_kcal_per_mol": 0.00}
{"conformer": "2", "shape": "C1-C2-O4-C5 180°; C2-O4-C5-C6 0°", "delta_e_kcal_per_mol": 1.79}
{"conformer": "3", "shape": "C1-C2-O4-C5 1°; C2-O4-C5-C6 -85°", "delta_e_kcal_per_mol": 4.60}

### CC(=O)Oc1ccc(C2CC2)[nH]1

{"conformer": "1", "shape": "C1-C2-O4-C5 -178°; C2-O4-C5-C6 174°; C7-C8-C9-C10 -100°; hydrogen bond N12-H···O3 2.05 Å", "delta_e_kcal_per_mol": 0.00}
{"conformer": "2", "shape": "C1-C2-O4-C5 -180°; C2-O4-C5-C6 -180°; C7-C8-C9-C10 -149°; hydrogen bond N12-H···O3 2.02 Å", "delta_e_kcal_per_mol": 0.72}
{"conformer": "3", "shape": "C1-C2-O4-C5 -178°; C2-O4-C5-C6 1°; C7-C8-C9-C10 -30°", "delta_e_kcal_per_mol": 1.73}
{"conformer": "4", "shape": "C1-C2-O4-C5 -180°; C2-O4-C5-C6 1°; C7-C8-C9-C10 -138°", "delta_e_kcal_per_mol": 2.76}

### CC(=O)Oc1ccc(CC(=O)O)[nH]1

{"conformer": "1", "shape": "C1-C2-O4-C5 180°; C2-O4-C5-C6 173°; C7-C8-C9-C10 -139°; C8-C9-C10-O11 -36°; C9-C10-O12-H21 177°; hydrogen bond N13-H···O3 2.07 Å; hydrogen bond N13-H···O11 2.28 Å", "delta_e_kcal_per_mol": 0.00}
{"conformer": "2", "shape": "C1-C2-O4-C5 178°; C2-O4-C5-C6 -173°; C7-C8-C9-C10 121°; C8-C9-C10-O11 -115°; C9-C10-O12-H21 -179°; hydrogen bond N13-H···O3 2.05 Å", "delta_e_kcal_per_mol": 0.40}
{"conformer": "3", "shape": "C1-C2-O4-C5 179°; C2-O4-C5-C6 1°; C7-C8-C9-C10 143°; C8-C9-C10-O11 36°; C9-C10-O12-H21 -177°; hydrogen bond N13-H···O11 2.20 Å", "delta_e_kcal_per_mol": 0.50}
{"conformer": "4", "shape": "C1-C2-O4-C5 -179°; C2-O4-C5-C6 -1°; C7-C8-C9-C10 -122°; C8-C9-C10-O11 116°; C9-C10-O12-H21 179°", "delta_e_kcal_per_mol": 1.88}